## Effects of one substituent (calculated, gas phase, 298.15 K, machine-learned potential, ±1.8 kJ/mol)

### Addition of hydrogen cyanide to the carbonyl group with C#N

substituent	molecule	product	reaction enthalpy (kJ/mol)
H	CC(N)CC=O	CC(N)CC(O)C#N	-68
cyclopropyl	NC(CC=O)CC1CC1	N#CC(O)CC(N)CC1CC1	-65
benzyl	NC(CC=O)CCc1ccccc1	N#CC(O)CC(N)CCc1ccccc1	-68
amino	NCC(N)CC=O	N#CC(O)CC(N)CN	-63
isopropyl	CC(C)CC(N)CC=O	CC(C)CC(N)CC(O)C#N	-72
aminomethyl	NCCC(N)CC=O	N#CC(O)CC(N)CCN	-72
chloro	NC(CCl)CC=O	N#CC(O)CC(N)CCl	-58

### Bond dissociation enthalpy

substituent	molecule	product	bond dissociation enthalpy (kJ/mol)
H	NC(=O)Nc1ccco1	N[C]=O + [NH]c1ccco1	293
cyclopropyl	O=C(Nc1ccco1)NC1CC1	O=[C]NC1CC1 + [NH]c1ccco1	297
methylsulfonyl	CS(=O)(=O)NC(=O)Nc1ccco1	CS(=O)(=O)N[C]=O + [NH]c1ccco1	312
phenyl	O=C(Nc1ccccc1)Nc1ccco1	O=[C]Nc1ccccc1 + [NH]c1ccco1	293
2-furyl	O=C(Nc1ccco1)Nc1ccco1	O=[C]Nc1ccco1 + [NH]c1ccco1	297
propargyl	C#CCNC(=O)Nc1ccco1	C#CCN[C]=O + [NH]c1ccco1	294
carboxy	O=C(O)NC(=O)Nc1ccco1	O=[C]NC(=O)O + [NH]c1ccco1	325
mercapto	O=C(NS)Nc1ccco1	O=[C]NS + [NH]c1ccco1	299

### Deprotonation enthalpy

substituent	molecule	product	deprotonation enthalpy (kJ/mol)
amino	NCC(=O)C1CC1	N[CH-]C(=O)C1CC1	1527
methylthio	CSCC(=O)C1CC1	CS[CH-]C(=O)C1CC1	1489
H	CC(=O)C1CC1	[CH2-]C(=O)C1CC1	1539
isopropenyl	C=C(C)CC(=O)C1CC1	C=C(C)[CH-]C(=O)C1CC1	1481
4-methoxyphenyl	COc1ccc(CC(=O)C2CC2)cc1	COc1ccc([CH-]C(=O)C2CC2)cc1	1468
ethynyl	C#CCC(=O)C1CC1	C#C[CH-]C(=O)C1CC1	1458